Computed bonds broken and formed (gas phase, 298.15 K, bond dissociation enthalpies in kJ/mol, ±1.9 kJ/mol)

O=C(O)CSC[SiH3] + Cl → O=C(O)Cl + CSC[SiH3]
Broken: C-C in O=C(O)CSC[SiH3] 347.9, Cl-H in Cl 431.1
Formed: C-Cl in O=C(O)Cl 352.0, C-H in CSC[SiH3] 391.8
ΔH = 779.0 - 743.8 = 35.2 kJ/mol